Computed enthalpies of isomers of C6H5ClOS (isolated molecules, 298.15 K, from a machine-learned potential, ±0.4 kcal/mol):

isomer: ΔH relative to the lowest isomer listed (kcal/mol)
- CC(=O)c1cscc1Cl: 1.1
- CC(=O)c1ccc(Cl)s1: 0.0